# Bond strengths (calculated, isolated molecules, 298.15 K, from a machine-learned potential, ±0.5 kcal/mol)

## COC(=O)c1nc(C#N)c[nH]1

| bond | radicals formed | bond dissociation enthalpy (kcal/mol) |
| --- | --- | --- |
| C-O | methyl radical, [CH3] + N#Cc1c[nH]c(C([O])=O)n1 | 91.7 |
| C-H | [CH2]OC(=O)c1nc(C#N)c[nH]1 + hydrogen atom, [H] | 99.8 |
| C-O | methoxy radical, C[O] + N#Cc1c[nH]c([C]=O)n1 | 102.7 |
| N-H | COC(=O)C1=NC(C#N)=C[N]1 + hydrogen atom, [H] | 104.4 |
| C-C | CO[C]=O + N#Cc1c[nH][c]n1 | 112.2 |
| C-H | COC(=O)c1nc(C#N)[c][nH]1 + hydrogen atom, [H] | 121.9 |
| C-C | COC(=O)c1n[c]c[nH]1 + [C]#N | 137.1 |

## COC(=O)c1nc(C(C)(C)C)c[nH]1

| bond | radicals formed | bond dissociation enthalpy (kcal/mol) |
| --- | --- | --- |
| C-C | COC(=O)c1nc([C](C)C)c[nH]1 + methyl radical, [CH3] | 78.0 |
| C-O | methyl radical, [CH3] + CC(C)(C)c1c[nH]c(C([O])=O)n1 | 89.6 |
| C-H | [CH2]OC(=O)c1nc(C(C)(C)C)c[nH]1 + hydrogen atom, [H] | 99.3 |
| N-H | COC(=O)C1=NC(C(C)(C)C)=C[N]1 + hydrogen atom, [H] | 99.9 |
| C-O | methoxy radical, C[O] + CC(C)(C)c1c[nH]c([C]=O)n1 | 101.3 |
| C-H | [CH2]C(C)(C)c1c[nH]c(C(=O)OC)n1 + hydrogen atom, [H] | 102.7 |
| C-C | COC(=O)c1n[c]c[nH]1 + tert-butyl radical, C[C](C)C | 107.1 |
| C-C | CO[C]=O + CC(C)(C)c1c[nH][c]n1 | 112.0 |
| C-H | COC(=O)c1nc(C(C)(C)C)[c][nH]1 + hydrogen atom, [H] | 120.0 |

## COC(=O)c1nc(C(C)=O)c[nH]1

| bond | radicals formed | bond dissociation enthalpy (kcal/mol) |
| --- | --- | --- |
| C-C | COC(=O)c1nc([C]=O)c[nH]1 + methyl radical, [CH3] | 88.4 |
| C-O | methyl radical, [CH3] + CC(=O)c1c[nH]c(C([O])=O)n1 | 90.7 |
| C-H | [CH2]C(=O)c1c[nH]c(C(=O)OC)n1 + hydrogen atom, [H] | 95.8 |
| C-H | [CH2]OC(=O)c1nc(C(C)=O)c[nH]1 + hydrogen atom, [H] | 99.6 |
| C-O | methoxy radical, C[O] + CC(=O)c1c[nH]c([C]=O)n1 | 102.0 |
| N-H | COC(=O)C1=NC(C(C)=O)=C[N]1 + hydrogen atom, [H] | 103.4 |
| C-C | COC(=O)c1n[c]c[nH]1 + acetyl radical, C[C]=O | 105.2 |
| C-C | CO[C]=O + CC(=O)c1c[nH][c]n1 | 112.0 |
| C-H | COC(=O)c1nc(C(C)=O)[c][nH]1 + hydrogen atom, [H] | 121.8 |

## COC(=O)c1nc(C(C)C)c[nH]1

| bond | radicals formed | bond dissociation enthalpy (kcal/mol) |
| --- | --- | --- |
| C-C | C[CH]c1c[nH]c(C(=O)OC)n1 + methyl radical, [CH3] | 78.6 |
| C-H | COC(=O)c1nc([C](C)C)c[nH]1 + hydrogen atom, [H] | 87.2 |
| C-O | methyl radical, [CH3] + CC(C)c1c[nH]c(C([O])=O)n1 | 89.5 |
| C-H | [CH2]OC(=O)c1nc(C(C)C)c[nH]1 + hydrogen atom, [H] | 99.3 |
| N-H | COC(=O)C1=NC(C(C)C)=C[N]1 + hydrogen atom, [H] | 99.5 |
| C-O | methoxy radical, C[O] + CC(C)c1c[nH]c([C]=O)n1 | 101.2 |
| C-H | [CH2]C(C)c1c[nH]c(C(=O)OC)n1 + hydrogen atom, [H] | 101.9 |
| C-C | COC(=O)c1n[c]c[nH]1 + isopropyl radical, C[CH]C | 107.8 |
| C-C | CO[C]=O + CC(C)c1c[nH][c]n1 | 111.9 |
| C-H | COC(=O)c1nc(C(C)C)[c][nH]1 + hydrogen atom, [H] | 120.3 |

## COC(=O)c1nc(C2CC2)c[nH]1

| bond | radicals formed | bond dissociation enthalpy (kcal/mol) |
| --- | --- | --- |
| C-O | methyl radical, [CH3] + [O]C(=O)c1nc(C2CC2)c[nH]1 | 87.8 |
| N-H | COC(=O)C1=NC(C2CC2)=C[N]1 + hydrogen atom, [H] | 94.6 |
| C-H | [CH2]OC(=O)c1nc(C2CC2)c[nH]1 + hydrogen atom, [H] | 97.5 |
| C-O | methoxy radical, C[O] + O=[C]c1nc(C2CC2)c[nH]1 | 99.5 |
| C-H | COC(=O)c1nc([C]2CC2)c[nH]1 + hydrogen atom, [H] | 99.9 |
| C-H | COC(=O)c1nc(C2[CH]C2)c[nH]1 + hydrogen atom, [H] | 108.4 |
| C-C | CO[C]=O + [c]1nc(C2CC2)c[nH]1 | 110.5 |
| C-C | COC(=O)c1n[c]c[nH]1 + [CH]1CC1 | 118.0 |
| C-H | COC(=O)c1nc(C2CC2)[c][nH]1 + hydrogen atom, [H] | 120.1 |

## COC(=O)c1nc(Cc2ccccc2)c[nH]1

| bond | radicals formed | bond dissociation enthalpy (kcal/mol) |
| --- | --- | --- |
| C-H | COC(=O)c1nc([CH]c2ccccc2)c[nH]1 + hydrogen atom, [H] | 83.3 |
| C-O | methyl radical, [CH3] + [O]C(=O)c1nc(Cc2ccccc2)c[nH]1 | 89.6 |
| C-C | [CH2]c1c[nH]c(C(=O)OC)n1 + phenyl radical, [c]1ccccc1 | 93.0 |
| C-C | COC(=O)c1n[c]c[nH]1 + benzyl radical, [CH2]c1ccccc1 | 97.7 |
| C-H | [CH2]OC(=O)c1nc(Cc2ccccc2)c[nH]1 + hydrogen atom, [H] | 99.3 |
| N-H | COC(=O)C1=NC(Cc2ccccc2)=C[N]1 + hydrogen atom, [H] | 99.5 |
| C-O | methoxy radical, C[O] + O=[C]c1nc(Cc2ccccc2)c[nH]1 | 101.3 |
| C-C | CO[C]=O + [c]1nc(Cc2ccccc2)c[nH]1 | 112.0 |
| C-H | COC(=O)c1nc(Cc2c[c]ccc2)c[nH]1 + hydrogen atom, [H] | 112.6 |
| C-H | COC(=O)c1nc(Cc2[c]cccc2)c[nH]1 + hydrogen atom, [H] | 112.8 |
| C-H | COC(=O)c1nc(Cc2cc[c]cc2)c[nH]1 + hydrogen atom, [H] | 112.9 |
| C-H | COC(=O)c1nc(Cc2ccccc2)[c][nH]1 + hydrogen atom, [H] | 120.9 |